Distorted molecules: computed positions (pm), displacements from the relaxed shape (pm), forces (nN, ±0.014) and work on the way back, half of force times distance (zJ); atoms in the order of the SMILES, hydrogens last

# OCC[C@H](O)c1ccccc1

O1: at (-116.7, -120.9, -340.9); moved by (-2.2, 6.1, -2.0); force (4.600, -6.102, -2.914); work (21)
C2: at (-44.8, -201.0, -243.7); moved by (-4.3, -1.5, -1.1); force (6.427, 4.540, -5.703); work (14)
C3: at (25.5, -111.3, -147.4); moved by (1.1, -0.5, -10.0); force (0.463, -0.795, 7.120); work (35)
C4: at (-79.9, -49.4, -33.7); moved by (-5.5, 4.2, 3.1); force (4.879, -4.448, -3.542); work (28)
O5: at (-167.3, 19.8, -111.1); moved by (3.9, -1.5, -0.1); force (-6.668, 4.278, 2.713); work (16)
C6: at (-2.8, 31.1, 60.5); moved by (3.1, -0.5, -6.5); force (0.425, 2.303, 3.096); work (10)
C7: at (20.5, -15.3, 191.1); moved by (3.8, 2.7, -4.0); force (-0.738, -2.735, 3.697); work (12)
C8: at (87.1, 59.5, 295.2); moved by (2.7, 1.0, 5.6); force (-3.116, -1.775, -8.393); work (29)
C9: at (128.5, 183.8, 255.7); moved by (-0.6, -2.1, -1.0); force (2.740, 2.469, 5.242); work (6)
C10: at (107.1, 243.1, 138.0); moved by (1.1, 6.7, 8.9); force (-5.559, -8.770, -6.524); work (61)
C11: at (37.9, 161.4, 31.2); moved by (-1.1, 1.8, -3.4); force (1.842, 2.232, 2.424); work (3)
H12: at (-167.4, -69.7, -288.6); moved by (2.2, -4.6, 1.6); force (-4.552, 4.729, 3.845); work (13)
H13: at (39.5, -256.0, -296.8); moved by (2.9, -3.1, 1.0); force (-2.187, 0.818, 0.304); work (4)
H14: at (-99.2, -267.8, -193.9); moved by (4.5, 6.7, -0.6); force (-4.297, -4.369, 2.829); work (25)
H15: at (76.8, -24.4, -188.5); moved by (-0.5, 4.4, -2.2); force (0.048, -0.458, -0.448); work (1)
H16: at (101.2, -175.2, -79.7); moved by (3.2, -6.2, 1.8); force (-2.209, 2.189, -2.586); work (13)
H17: at (-127.2, -136.0, 13.2); moved by (-2.6, 0.9, -0.6); force (0.070, 0.042, 0.432); work (0)
H18: at (-237.4, 59.0, -43.0); moved by (-4.9, -2.3, 6.0); force (3.182, -1.569, -3.937); work (18)
H19: at (-24.8, -119.1, 221.7); moved by (-6.1, -2.1, 0.7); force (1.625, 3.102, -1.184); work (9)
H20: at (107.3, 14.8, 384.4); moved by (5.9, -4.1, -4.4); force (0.677, -1.310, 3.740); work (4)
H21: at (183.3, 243.0, 330.3); moved by (1.9, -2.6, 0.3); force (-0.266, -0.292, -0.358); work (0)
H22: at (141.1, 330.2, 105.7); moved by (0.6, -5.3, 2.5); force (2.318, 6.090, -1.107); work (17)
H23: at (18.9, 202.2, -69.7); moved by (-1.8, 3.5, -5.1); force (0.296, -0.170, 1.256); work (4)

Sum of the work: 342 zJ. Energy above the relaxed shape: 353 zJ

# C=C/C(CCl)=N\C

C1: at (18.7, 0.8, -211.6); moved by (-5.8, 8.9, 3.4); force (0.444, -6.796, -2.275); work (35)
C2: at (5.2, -50.1, -85.6); moved by (-6.3, 2.1, 3.9); force (2.258, -3.911, -3.445); work (18)
C3: at (-1.7, 35.0, 29.5); moved by (8.8, 0.6, 2.2); force (-4.330, 0.424, 1.576); work (17)
C4: at (-31.6, 182.9, -4.5); moved by (-8.8, 0.1, -11.8); force (10.674, -2.987, 17.072); work (148)
Cl5: at (147.6, 256.9, -27.0); moved by (12.1, 0.4, 6.1); force (-2.990, -0.657, -0.134); work (19)
N6: at (-25.1, -7.9, 152.5); moved by (-1.6, -2.0, 4.5); force (1.432, 6.594, -4.718); work (18)
C7: at (-5.5, -140.9, 179.3); moved by (7.9, 7.3, 2.2); force (-6.421, -2.276, -8.370); work (43)
H8: at (30.1, 98.1, -241.6); moved by (6.7, 1.0, -2.0); force (0.041, 3.953, 0.158); work (-2)
H9: at (31.5, -66.3, -309.3); moved by (-7.5, 11.2, -12.8); force (-0.786, 1.601, 4.091); work (14)
H10: at (11.7, -167.0, -76.3); moved by (-4.2, -8.5, -5.4); force (-0.535, 4.052, 0.027); work (16)
H11: at (-61.7, 223.2, 104.8); moved by (-5.7, -4.5, 4.6); force (0.773, -0.732, -4.464); work (11)
H12: at (-87.2, 212.1, -74.1); moved by (3.2, 4.0, -0.3); force (-6.939, 3.223, -9.604); work (3)
H13: at (-93.1, -203.7, 137.5); moved by (2.1, 0.3, 6.1); force (1.687, 1.275, 0.653); work (-4)
H14: at (-10.7, -153.3, 272.5); moved by (8.2, 8.6, -12.1); force (-0.618, -1.716, 12.028); work (83)
H15: at (77.4, -187.0, 147.2); moved by (-3.5, 3.4, 5.3); force (5.310, -2.044, -2.596); work (20)

Sum of the work: 439 zJ. Energy above the relaxed shape: 424 zJ

# C[Si](C)(C)CCBr

C1: at (-133.9, -186.0, -74.3); moved by (-0.6, -14.5, -0.2); force (10.503, 0.924, -0.898); work (10)
Si2: at (-47.0, -17.5, -27.8); moved by (2.0, -1.8, -12.4); force (1.500, -6.420, -1.035); work (-14)
C3: at (-98.0, 38.0, 127.5); moved by (29.9, -6.1, -15.6); force (-9.286, 6.079, 8.726); work (225)
C4: at (-69.6, 107.9, -150.5); moved by (-8.3, -9.5, -4.6); force (12.572, 2.261, -1.492); work (59)
C5: at (126.6, -66.0, 6.7); moved by (-5.9, -9.6, -9.3); force (0.681, 5.369, 6.132); work (56)
C6: at (204.5, 65.1, 49.2); moved by (-8.0, 3.3, -15.5); force (3.405, -6.768, -5.390); work (-17)
Br7: at (403.9, 25.6, 89.6); moved by (3.4, 9.3, -7.2); force (-1.525, 0.356, -0.961); work (-3)
H8: at (-106.5, -208.1, -178.4); moved by (-17.5, -0.4, -11.4); force (0.910, -1.027, 0.860); work (13)
H9: at (-217.3, -144.2, -89.5); moved by (22.2, 10.1, 2.8); force (-12.011, 3.484, -0.697); work (117)
H10: at (-123.7, -260.9, -0.6); moved by (0.9, -10.0, -0.7); force (-0.238, -1.298, 0.650); work (-6)
H11: at (-127.5, -31.4, 210.5); moved by (-8.8, -1.0, -11.8); force (3.096, 0.117, -0.307); work (12)
H12: at (-75.2, 150.0, 171.6); moved by (6.6, 13.5, -6.9); force (0.160, -4.797, -1.662); work (26)
H13: at (-219.3, 54.3, 133.1); moved by (14.8, -9.7, 4.8); force (3.148, 0.385, -2.166); work (-16)
H14: at (-4.1, 83.6, -242.9); moved by (8.0, -3.1, -4.6); force (-2.123, 0.322, 1.859); work (13)
H15: at (-23.8, 208.3, -119.0); moved by (-8.5, -2.3, -6.1); force (-1.156, -2.149, -0.170); work (-8)
H16: at (-161.1, 123.9, -174.4); moved by (4.6, -14.9, -4.9); force (-9.581, 1.607, -2.927); work (27)
H17: at (175.2, -96.8, -73.3); moved by (-1.0, -1.8, 3.1); force (3.403, -3.313, -6.009); work (8)
H18: at (138.8, -136.6, 93.4); moved by (0.8, 0.8, 4.0); force (-0.517, 0.928, -1.626); work (3)
H19: at (202.9, 158.6, 5.0); moved by (-13.1, 15.8, 12.5); force (0.067, 1.958, -3.666); work (8)
H20: at (184.5, 89.5, 138.7); moved by (7.4, -10.6, -21.3); force (-3.011, 1.980, 10.781); work (136)

Sum of the work: 650 zJ. Energy above the relaxed shape: 665 zJ